## Bond dissociation enthalpy by substituent, calculated (gas phase, 298.15 K, ±0.5 kcal/mol)

substituent	molecule	product	bond dissociation enthalpy (kcal/mol)
carbamoyl	NC(=O)N1CCC(N)CC1=O	NC(=O)N1CCC(N)[CH]C1=O + [H]	93.4
methyl	CN1CCC(N)CC1=O	CN1CCC(N)[CH]C1=O + [H]	95.7
mercapto	NC1CCN(S)C(=O)C1	NC1[CH]C(=O)N(S)CC1 + [H]	94.5
aminomethyl	NCN1CCC(N)CC1=O	NCN1CCC(N)[CH]C1=O + [H]	94.8
amino	NC1CCN(N)C(=O)C1	NC1[CH]C(=O)N(N)CC1 + [H]	95.7
acetoxy	CC(=O)ON1CCC(N)CC1=O	CC(=O)ON1CCC(N)[CH]C1=O + [H]	96.4
methylsulfonyl	CS(=O)(=O)N1CCC(N)CC1=O	CS(=O)(=O)N1CCC(N)[CH]C1=O + [H]	94.4
isopropyl	CC(C)N1CCC(N)CC1=O	CC(C)N1CCC(N)[CH]C1=O + [H]	94.7
H	NC1CCNC(=O)C1	NC1[CH]C(=O)NCC1 + [H]	94.9
trifluoromethyl	NC1CCN(C(F)(F)F)C(=O)C1	NC1[CH]C(=O)N(C(F)(F)F)CC1 + [H]	95.0
carboxy	NC1CCN(C(=O)O)C(=O)C1	NC1[CH]C(=O)N(C(=O)O)CC1 + [H]	94.2
dimethylamino	CN(C)N1CCC(N)CC1=O	CN(C)N1CCC(N)[CH]C1=O + [H]	95.1
acetamido	CC(=O)NN1CCC(N)CC1=O	CC(=O)NN1CCC(N)[CH]C1=O + [H]	95.8
benzyl	NC1CCN(Cc2ccccc2)C(=O)C1	NC1[CH]C(=O)N(Cc2ccccc2)CC1 + [H]	94.9
bromo	NC1CCN(Br)C(=O)C1	NC1[CH]C(=O)N(Br)CC1 + [H]	96.3
methoxy	CON1CCC(N)CC1=O	CON1CCC(N)[CH]C1=O + [H]	95.4
vinyl	C=CN1CCC(N)CC1=O	C=CN1CCC(N)[CH]C1=O + [H]	94.3
tert-butyl	CC(C)(C)N1CCC(N)CC1=O	CC(C)(C)N1CCC(N)[CH]C1=O + [H]	94.3
chloro	NC1CCN(Cl)C(=O)C1	NC1[CH]C(=O)N(Cl)CC1 + [H]	95.5
fluoro	NC1CCN(F)C(=O)C1	NC1[CH]C(=O)N(F)CC1 + [H]	96.3
acetyl	CC(=O)N1CCC(N)CC1=O	CC(=O)N1CCC(N)[CH]C1=O + [H]	93.5
methylthio	CSN1CCC(N)CC1=O	CSN1CCC(N)[CH]C1=O + [H]	94.3
ethynyl	C#CN1CCC(N)CC1=O	C#CN1CCC(N)[CH]C1=O + [H]	95.1
cyano	N#CN1CCC(N)CC1=O	N#CN1CCC(N)[CH]C1=O + [H]	94.7
ethyl	CCN1CCC(N)CC1=O	CCN1CCC(N)[CH]C1=O + [H]	94.9
cyclopropyl	NC1CCN(C2CC2)C(=O)C1	NC1[CH]C(=O)N(C2CC2)CC1 + [H]	95.0
methoxycarbonyl	COC(=O)N1CCC(N)CC1=O	COC(=O)N1CCC(N)[CH]C1=O + [H]	93.9
hydroxy	NC1CCN(O)C(=O)C1	NC1[CH]C(=O)N(O)CC1 + [H]	95.2
phenyl	NC1CCN(c2ccccc2)C(=O)C1	NC1[CH]C(=O)N(c2ccccc2)CC1 + [H]	94.2
formyl	NC1CCN(C=O)C(=O)C1	NC1[CH]C(=O)N(C=O)CC1 + [H]	94.0
nitro	NC1CCN([N+](=O)[O-])C(=O)C1	NC1[CH]C(=O)N([N+](=O)[O-])CC1 + [H]	95.6
hydroxymethyl	NC1CCN(CO)C(=O)C1	NC1[CH]C(=O)N(CO)CC1 + [H]	94.9